## Geometry, calculated (gas phase, Å, at the energy minimum)

### O/C=C/C=N\OC(F)(F)F, C4H4F3NO2

14
O/C=C/C=N\OC(F)(F)F C4H4F3NO2
H -0.553 2.952 -0.945
C -0.327 0.846 -0.793
H -0.404 -0.112 -1.286
F 0.530 -3.436 0.757
C 0.670 -2.322 1.459
F -0.106 -2.395 2.531
C 0.115 0.897 0.579
N 0.447 -0.075 1.345
O 0.320 -1.304 0.631
H 0.193 1.859 1.072
C -0.631 1.988 -1.427
O -1.058 2.104 -2.697
H -1.122 1.232 -3.097
F 1.926 -2.234 1.872

Rotational constants (GHz): 3.523, 0.523, 0.494

### O/C=C\C=N/OC(F)(F)F, C4H4F3NO2

14
O/C=C\C=N/OC(F)(F)F C4H4F3NO2
C -0.787 -1.214 -0.511
F 2.376 1.818 -0.431
O 0.792 0.366 -0.430
O -0.827 1.194 1.518
C -1.198 -1.117 0.876
H -0.289 1.236 0.713
C 1.762 0.938 -1.204
F 1.261 1.566 -2.255
N 0.081 -0.595 -1.223
H -1.650 -0.193 2.701
H -1.658 -2.014 1.265
H -1.282 -1.972 -1.106
F 2.641 0.050 -1.632
C -1.221 -0.062 1.717

Rotational constants (GHz): 2.419, 0.867, 0.729

### O/C=C/C=N\c1ccncc1, C8H8N2O

19
O/C=C/C=N\c1ccncc1 C8H8N2O
N 3.204 0.345 -0.069
H -2.772 0.782 -0.784
C -2.739 -1.268 0.817
C 1.147 1.499 0.419
H -0.649 -0.958 0.707
H -1.894 -2.579 1.896
C 1.261 0.025 -1.456
H 3.181 -0.891 -1.710
H 0.611 2.196 1.047
N -0.815 1.209 -0.993
C 2.585 -0.213 -1.113
C 0.513 0.896 -0.666
O -2.787 -2.329 1.642
C -1.635 -0.635 0.393
C -1.760 0.501 -0.501
C 2.476 1.188 0.669
H -3.729 -0.958 0.511
H 2.985 1.641 1.510
H 0.816 -0.452 -2.317

Rotational constants (GHz): 2.209, 0.578, 0.539

### OC/C=C/C=N/F, C4H6FNO

13
OC/C=C/C=N/F C4H6FNO
H -0.591 1.508 -2.006
C 0.648 0.418 0.106
F -1.115 -3.615 1.460
C -0.414 -0.393 0.136
H 1.574 0.110 0.581
O -0.523 2.082 -1.240
H -1.352 -0.100 -0.315
H 1.537 1.830 -1.209
C 0.665 1.763 -0.550
N -1.407 -2.419 0.777
H 0.550 -2.032 1.266
H 0.788 2.534 0.211
C -0.359 -1.688 0.784

Rotational constants (GHz): 11.893, 0.901, 0.845

### OC/C=C\C=N/F, C4H6FNO

13
OC/C=C\C=N/F C4H6FNO
O 2.563 0.517 0.445
H 2.336 0.055 1.254
C 1.488 0.358 -0.470
F -3.342 -0.833 0.376
H 0.313 1.962 0.422
H 1.784 0.910 -1.361
N -2.331 -1.683 -0.121
H 1.372 -0.688 -0.757
C 0.225 0.937 0.083
H -0.431 -1.680 -0.558
H -1.794 0.867 0.643
C -0.962 0.326 0.219
C -1.221 -1.048 -0.174

Rotational constants (GHz): 9.492, 1.028, 0.969